**Isomers, computed (gas phase, 298.15 K)**

C6H8F3NO2 (±0.5 kcal/mol)

{"isomer": "C=CCNC(=O)OCC(F)(F)F", "enthalpy_above_the_lowest_of_these_kcal_per_mol": 0.0}
{"isomer": "O=C[C@@H]1CN(C(F)(F)F)CCO1", "enthalpy_above_the_lowest_of_these_kcal_per_mol": 14.9}
{"isomer": "N#CCCOCOCC(F)(F)F", "enthalpy_above_the_lowest_of_these_kcal_per_mol": 20.7}

C7H14N2S2 (±0.5 kcal/mol)

{"isomer": "C1C[C@@H]2SCNC[C@H]2NCS1", "enthalpy_above_the_lowest_of_these_kcal_per_mol": 0.0}
{"isomer": "C1N[C@@H]2CCSCSC[C@H]2N1", "enthalpy_above_the_lowest_of_these_kcal_per_mol": 1.4}

C4H9FN2O (±0.18 kcal/mol)

{"isomer": "N[C@H]1[C@@H](NO)C[C@@H]1F", "enthalpy_above_the_lowest_of_these_kcal_per_mol": 0.0}
{"isomer": "N[C@@H]1[C@@H](F)C[C@H]1NO", "enthalpy_above_the_lowest_of_these_kcal_per_mol": 0.6}
{"isomer": "N[C@@H]1[C@@H](NO)C[C@@H]1F", "enthalpy_above_the_lowest_of_these_kcal_per_mol": 0.9}
{"isomer": "N[C@@H]1[C@H](F)C[C@@H]1NO", "enthalpy_above_the_lowest_of_these_kcal_per_mol": 0.9}